Conformers (calculated, isolated molecules, atoms numbered as in the SMILES, hydrogens last, ±0.004 eV)

O=[N+]([O-])c1ccc(/C=C\OCc2cccs2)cc1:

conformer: shape, relative energy (eV)
- 1: O1-N2-C4-C5 -179°; C6-C7-C8-C9 177°; C8-C9-O10-C11 -173°; C9-O10-C11-C12 65°; O10-C11-C12-C13 -121°, 0.000
- 2: O1-N2-C4-C5 -180°; C6-C7-C8-C9 176°; C8-C9-O10-C11 -171°; C9-O10-C11-C12 66°; O10-C11-C12-C13 -123°, 0.000
- 3: O1-N2-C4-C5 0°; C6-C7-C8-C9 -178°; C8-C9-O10-C11 167°; C9-O10-C11-C12 -76°; O10-C11-C12-C13 -80°, 0.028
- 4: O1-N2-C4-C5 179°; C6-C7-C8-C9 -1°; C8-C9-O10-C11 -178°; C9-O10-C11-C12 175°; O10-C11-C12-C13 114°, 0.029
- 5: O1-N2-C4-C5 179°; C6-C7-C8-C9 3°; C8-C9-O10-C11 172°; C9-O10-C11-C12 -68°; O10-C11-C12-C13 -60°, 0.030

O=[N+]([O-])c1ccc(CO/C=C/Cl)cc1:

- 1: O1-N2-C4-C5 179°; C6-C7-C8-O9 149°; C7-C8-O9-C10 -74°; C8-O9-C10-C11 4°, 0.000
- 2: O1-N2-C4-C5 180°; C6-C7-C8-O9 -89°; C7-C8-O9-C10 -179°; C8-O9-C10-C11 0°, 0.015
- 3: O1-N2-C4-C5 1°; C6-C7-C8-O9 162°; C7-C8-O9-C10 -72°; C8-O9-C10-C11 171°, 0.057
- 4: O1-N2-C4-C5 -1°; C6-C7-C8-O9 -49°; C7-C8-O9-C10 -67°; C8-O9-C10-C11 157°, 0.061
- 5: O1-N2-C4-C5 0°; C6-C7-C8-O9 -110°; C7-C8-O9-C10 71°; C8-O9-C10-C11 -150°, 0.070

O=[N+]([O-])c1ccc(CO/C=C/F)cc1:

- 1: O1-N2-C4-C5 -1°; C6-C7-C8-O9 -151°; C7-C8-O9-C10 -179°; C8-O9-C10-C11 -1°, 0.000
- 2: O1-N2-C4-C5 179°; C6-C7-C8-O9 154°; C7-C8-O9-C10 -74°; C8-O9-C10-C11 4°, 0.002
- 3: O1-N2-C4-C5 0°; C6-C7-C8-O9 -89°; C7-C8-O9-C10 180°; C8-O9-C10-C11 0°, 0.015